## Calculated tautomeric equilibria (isolated molecules, 298.15 K, ±3 kJ/mol)

tautomer A                     tautomer B                     ΔH (A to B) (kJ/mol)  ΔG (A to B) (kJ/mol)  B at equilibrium (%)
C=CCC=Cc1cccc(OC(C)=O)c1       C=CCC=Cc1cccc(OC(=C)O)c1       101.6                 104.4                 <1
CC(C)(C)C1CC(S)CCC1=O          CC(C)(C)C1=C(O)CCC(S)C1        49.1                  49.8                  <1
CC(C)(C)C1CC(S)CCC1=O          CC(C)(C)C1CC(S)CC=C1O          44.9                  45.4                  <1
CSC(CCNC(C)=O)CN(C)C           C=C(O)NCCC(CN(C)C)SC           106.4                 108.8                 <1
CSC(CCNC(C)=O)CN(C)C           CSC(CCN=C(C)O)CN(C)C           61.4                  64.6                  <1
CC(=O)NC1(C=Nc2ccccc2)CCCCNC1  CC(O)=NC1(C=Nc2ccccc2)CCCCNC1  51.7                  56.2                  <1
CC(=O)NC1(C=Nc2ccccc2)CCCCNC1  C=C(O)NC1(C=Nc2ccccc2)CCCCNC1  103.2                 106.6                 <1
[N-]=[N+]=NC(=O)C=CCC=O        [N-]=[N+]=NC(O)=CC=CC=O        53.2                  54.5                  <1
[N-]=[N+]=NC(=O)C=CCC=O        [N-]=[N+]=NC(=O)CC=CC=O        -6.5                  -5.9                  92
[N-]=[N+]=NC(=O)C=CCC=O        [N-]=[N+]=NC(=O)C=CC=CO        4.6                   7.4                   5
N#CCC(=O)OC(=O)Cc1ccc(Cl)cc1   N#CC=C(O)OC(O)=Cc1ccc(Cl)cc1   136.4                 137.4                 <1
N#CCC(=O)OC(=O)Cc1ccc(Cl)cc1   N#CCC(=O)OC(O)=Cc1ccc(Cl)cc1   63.3                  63.7                  <1
N#CCC(=O)OC(=O)Cc1ccc(Cl)cc1   N#CC=C(O)OC(=O)Cc1ccc(Cl)cc1   42.7                  44.9                  <1
COC(=O)N1CCC(OC)CC1=O          COC(=O)N1CCC(OC)C=C1O          41.2                  44.5                  <1
CC(=O)OC(O)C(=O)OCc1ccccc1     CC(=O)OC(=O)C(O)OCc1ccccc1     45.8                  44.8                  <1
CC(=O)OC(O)C(=O)OCc1ccccc1     C=C(O)OC(O)C(=O)OCc1ccccc1     106.0                 108.5                 <1
CC(=O)OC(O)C(=O)OCc1ccccc1     C=C(O)OC(=O)C(O)OCc1ccccc1     132.1                 132.8                 <1
CC(=O)OC(O)C(=O)OCc1ccccc1     C=C(O)OC(O)=C(O)OCc1ccccc1     227.2                 230.7                 <1